Calculated forces (±0.2 kcal/mol/Å), one bond to hydrogen stretched or pressed. Atoms in the order of the SMILES, hydrogens last

molecule	bond	relaxed length (Å)	length (Å)	force on H, away from its neighbour (kcal/mol/Å)	energy above the relaxed shape (kcal/mol)
COC(C[Si](C)(C)C)(OC)OC	C4–H16	1.093	1.007	83.5	3.3
CC(=O)CC[C@H](O)[C@@H](O)Cc1ccccc1	C4–H20	1.089	1.309	-90.3	12.1